**Conformers of CN[C@H]1NC[C@@H](P(C)C)[C@@H]1[Si](C)(C)C, calculated (gas phase, atoms numbered as in the SMILES, hydrogens last, ±0.4 kJ/mol)**

conformer: shape | energy above the lowest (kJ/mol)
1: C1-N2-C3-N4 60°; C5-C6-P7-C8 -178°; C6-C10-Si11-C12 -54° | 0.00
2: C1-N2-C3-N4 65°; C5-C6-P7-C8 75°; C6-C10-Si11-C12 -55° | 1.46
3: C1-N2-C3-N4 63°; C5-C6-P7-C8 -174°; C6-C10-Si11-C12 63° | 1.59
4: C1-N2-C3-N4 76°; C5-C6-P7-C8 -61°; C6-C10-Si11-C12 -56° | 3.25
5: C1-N2-C3-N4 167°; C5-C6-P7-C8 51°; C6-C10-Si11-C12 -65° | 3.70